Computed enthalpies of homolysis of CC(=O)Nc1ccc(NC(C)=O)nc1 (isolated molecules, 298.15 K, ±2 kJ/mol)

bond: radicals formed | enthalpy of homolysis (kJ/mol)
C-C: [CH3] + CC(=O)Nc1ccc(N[C]=O)cn1 | 369.5
C-N: C[C]=O + CC(=O)Nc1ccc([NH])cn1 | 340.1
C-N: CC([NH])=O + CC(=O)Nc1cc[c]cn1 | 460.4
C-N: CC(=O)Nc1cc[c]nc1 + CC([NH])=O | 464.5
C-N: CC(=O)Nc1ccc([NH])nc1 + C[C]=O | 353.8
C-C: CC(=O)Nc1ccc(N[C]=O)nc1 + [CH3] | 370.0
C-H: [CH2]C(=O)Nc1ccc(NC(C)=O)nc1 + [H] | 409.6
N-H: CC(=O)[N]c1ccc(NC(C)=O)nc1 + [H] | 394.1
C-H: CC(=O)Nc1[c]cc(NC(C)=O)nc1 + [H] | 472.4
C-H: CC(=O)Nc1c[c]c(NC(C)=O)nc1 + [H] | 477.9
N-H: CC(=O)[N]c1ccc(NC(C)=O)cn1 + [H] | 423.2
C-H: [CH2]C(=O)Nc1ccc(NC(C)=O)cn1 + [H] | 410.9
C-H: CC(=O)Nc1[c]nc(NC(C)=O)cc1 + [H] | 447.1